Distorted molecules, calculated positions (Å) and forces (eV/Å, ±0.009). Atoms in the order of the SMILES, hydrogens last

# CS(=O)(=O)C(=O)CC1CCC1

Energy above the relaxed shape: 2.456 eV

Positions:
C1 -3.192 1.991 1.251
S2 -2.063 1.910 -0.099
O3 -2.708 1.283 -1.217
O4 -1.232 3.568 -0.304
C5 -0.784 0.739 0.506
O6 -0.920 0.235 1.587
C7 0.343 0.531 -0.461
C8 1.323 -0.519 0.005
C9 2.461 -0.929 -0.955
C10 2.298 -2.378 -0.447
C11 0.879 -1.998 0.033
H12 -3.596 1.003 1.441
H13 -2.676 2.382 2.123
H14 -3.972 2.674 0.922
H15 -0.100 0.266 -1.426
H16 0.820 1.505 -0.607
H17 1.734 -0.244 0.978
H18 3.426 -0.442 -0.840
H19 2.137 -0.841 -1.993
H20 2.959 -2.575 0.396
H21 2.394 -3.184 -1.169
H22 0.521 -2.403 0.976
H23 0.139 -2.191 -0.746

Forces:
C1 -0.005 0.414 0.172
S2 2.732 5.836 -0.513
O3 -0.167 -0.079 -0.518
O4 -3.046 -6.204 0.934
C5 0.750 -0.221 0.451
O6 -0.182 0.268 -0.370
C7 -0.098 0.009 -0.065
C8 -0.031 -0.051 0.061
C9 -0.019 0.024 -0.020
C10 0.024 -0.011 0.021
C11 0.001 -0.004 0.001
H12 0.079 -0.101 -0.100
H13 0.009 0.023 -0.040
H14 0.025 0.017 0.015
H15 0.012 0.006 -0.010
H16 -0.061 0.061 0.013
H17 -0.008 0.008 -0.022
H18 -0.004 -0.001 0.001
H19 0.004 0.000 0.005
H20 -0.017 0.003 -0.011
H21 -0.007 0.003 -0.004
H22 0.003 0.000 -0.005
H23 0.002 0.003 0.002

# N#Cc1ccc([C@@H](O)CC(=O)CCC(=O)O)cc1

Energy above the relaxed shape: 6.085 eV

Positions:
N1 -4.774 5.144 0.685
C2 -4.185 4.148 0.432
C3 -3.358 2.930 0.438
C4 -3.122 2.458 -0.923
C5 -2.294 1.473 -0.927
C6 -1.951 0.794 0.036
C7 -1.067 -0.567 -0.021
O8 -1.067 -0.929 -1.377
C9 0.389 -0.207 0.345
C10 1.325 -1.545 0.241
O11 0.857 -2.625 -0.375
C12 2.543 -1.270 0.927
C13 3.634 -2.317 0.284
C14 3.871 -2.025 -1.127
O15 3.366 -1.118 -1.775
O16 4.695 -2.876 -1.798
C17 -2.231 1.124 1.374
C18 -3.060 2.166 1.533
H19 -3.312 3.179 -1.654
H20 -1.972 1.105 -2.010
H21 -1.450 -1.223 0.556
H22 -0.616 -1.952 -1.463
H23 0.811 0.553 -0.406
H24 0.400 0.235 1.226
H25 2.419 -1.477 2.047
H26 3.014 -0.240 0.715
H27 3.196 -3.338 0.261
H28 4.606 -2.420 0.798
H29 4.854 -2.701 -2.596
H30 -2.211 0.557 2.285
H31 -3.476 2.691 2.427

Forces:
N1 1.157 -2.097 -0.966
C2 -0.492 1.298 2.209
C3 -2.489 1.167 -4.483
C4 -1.883 5.482 4.917
C5 1.016 -0.590 -12.825
C6 5.163 -8.714 10.076
C7 2.796 7.132 -5.547
O8 1.143 -4.645 -0.958
C9 0.123 -3.151 -5.352
C10 -6.333 -0.852 -2.861
O11 3.017 4.749 3.227
C12 5.241 -1.826 0.116
C13 -0.705 -0.605 1.747
C14 -0.035 1.642 -3.979
O15 0.184 -0.527 1.350
O16 -1.663 -3.194 11.896
C17 -1.313 -0.741 0.081
C18 -1.391 4.038 1.379
H19 -0.491 0.267 -1.498
H20 -0.426 0.478 2.344
H21 -2.695 -4.552 4.056
H22 -1.637 4.337 0.707
H23 -0.649 -1.238 0.834
H24 0.635 1.705 4.474
H25 0.207 0.418 -1.550
H26 -1.430 -1.394 0.524
H27 0.148 0.532 0.309
H28 -0.528 0.320 -0.004
H29 1.382 2.927 -9.992
H30 1.177 -0.965 -0.193
H31 0.774 -1.403 -0.040